Relaxed molecules, calculated positions (Å). Atoms in no particular order

{"atoms": ["H", "C", "C", "H", "O", "H", "C", "H", "C", "C", "C", "C", "C", "H", "C", "C", "H", "C", "H", "C", "C", "H", "H", "H", "H", "H"],
 "positions": [[-2.403, -0.912, 1.645], [2.431, 0.163, -3.46], [-1.722, 1.14, 3.211], [-2.88, 0.145, -0.62], [1.436, -0.644, -2.996], [-1.032, 1.777, 1.335], [-1.659, 1.114, 4.415], [3.797, 1.565, -2.523], [-1.804, 1.13, 1.753], [2.29, 0.46, -1.256], [-1.92, -0.253, -0.314], [-1.646, -0.287, 1.159], [2.989, 0.86, -2.442], [-0.023, -0.909, 2.517], [0.575, -1.255, 0.543], [0.303, -1.222, -0.931], [0.351, -2.246, -1.321], [-0.292, -0.849, 1.469], [-1.323, -0.598, -2.293], [1.363, -0.45, -1.648], [-1.06, -0.664, -1.244], [1.542, -1.64, 0.846], [-2.769, 1.539, 1.447], [2.45, 0.804, -0.249], [-1.608, 1.106, 5.475], [2.617, 0.12, -4.517]]}

Bonds of each atom but hydrogen, with their lengths:
C2: O5 1.363, C13 1.354, H26 1.074
C3: C7 1.206, C9 1.460
O5: C2 1.363, C20 1.364
C7: C3 1.206, H25 1.061
C9: C3 1.460, H6 1.091, C12 1.545, H23 1.092
C10: C13 1.434, C20 1.357, H24 1.076
C11: H4 1.083, C12 1.499, C21 1.332
C12: H1 1.095, C9 1.545, C11 1.499, C18 1.498
C13: C2 1.354, H8 1.075, C10 1.434
C15: C16 1.499, C18 1.332, H22 1.084
C16: C15 1.499, H17 1.097, C20 1.495, C21 1.506
C18: C12 1.498, H14 1.084, C15 1.332
C20: O5 1.364, C10 1.357, C16 1.495
C21: C11 1.332, C16 1.506, H19 1.083

Double bonds: C11=C21, C15=C18
Triple bond: C3#C7
Aromatic bonds: C2:O5, C2:C13, O5:C20, C10:C13, C10:C20

SMILES: C#CC[C@H]1C=C[C@@H](c2ccco2)C=C1

Atoms in the order of the SMILES: C7, C3, C9, C12, C11, C21, C16, C20, C10, C13, C2, O5, C15, C18

---

{"atoms": ["C", "H", "O", "H", "O", "C", "H", "Br", "H", "H", "H", "H", "C", "C", "N", "H", "O"],
 "positions": [[1.843, -0.71, 0.305], [-3.345, -0.175, -0.09], [0.948, 1.144, 1.475], [1.523, 2.364, -0.356], [1.832, 1.479, -0.57], [-2.453, -0.513, -0.608], [0.21, 0.657, 1.887], [2.051, -1.587, -1.409], [-2.506, -1.597, -0.697], [2.835, -0.522, 0.697], [1.292, -1.392, 0.945], [-2.413, -0.075, -1.602], [-1.251, -0.171, 0.227], [1.091, 0.61, 0.204], [-0.224, 0.44, -0.416], [-0.227, 0.468, -1.421], [-1.208, -0.421, 1.428]]}

Bonds of each atom but hydrogen, with their lengths:
C1: Br8 1.937, H10 1.083, H11 1.086, C14 1.523
O3: H7 0.975, C14 1.386
O5: H4 0.962, C14 1.380
C6: H2 1.085, H9 1.089, H12 1.087, C13 1.503
Br8: C1 1.937
C13: C6 1.503, N15 1.357, O17 1.227
C14: C1 1.523, O3 1.386, O5 1.380, N15 1.464
N15: C13 1.357, C14 1.464, H16 1.005
O17: C13 1.227

Double bond: C13=O17

SMILES: CC(=O)NC(O)(O)CBr

Atoms in the order of the SMILES: C6, C13, O17, N15, C14, O3, O5, C1, Br8

---

{"atoms": ["C", "C", "H", "O", "H", "H", "H", "C", "H", "H", "N", "C", "H", "H", "H", "H", "H", "C", "H", "H", "C", "C", "C", "H", "H", "H", "H", "C"],
 "positions": [[-1.083, 1.311, -0.432], [0.59, -2.123, -0.32], [2.563, -1.288, -0.294], [1.323, -0.406, 3.061], [0.797, 0.458, -1.043], [-0.539, 3.192, -1.349], [2.383, -2.732, 0.68], [-0.047, -1.372, 0.818], [-2.108, 2.576, -1.861], [-1.643, 0.419, -0.728], [0.5, -0.032, 0.958], [0.359, 0.898, -0.142], [-1.196, 2.808, 1.121], [-1.128, -1.319, 0.675], [2.452, -2.865, -1.087], [0.297, -3.194, -2.114], [-0.629, 1.846, -2.487], [-1.74, 1.918, 0.799], [-1.224, -2.495, -1.327], [0.152, -1.876, 1.764], [2.08, -2.267, -0.259], [1.148, 0.315, 2.097], [-1.091, 2.285, -1.603], [1.515, 1.352, 2.065], [-1.755, 1.216, 1.632], [-2.766, 2.213, 0.584], [0.941, 1.789, 0.103], [-0.149, -2.626, -1.309]]}

Bonds of each atom but hydrogen, with their lengths:
C1: H10 1.094, C12 1.528, C18 1.522, C23 1.523
C2: C8 1.505, C21 1.498, C28 1.333
O4: C22 1.216
C8: C2 1.505, N11 1.454, H14 1.092, H20 1.090
N11: C8 1.454, C12 1.447, C22 1.356
C12: C1 1.528, H5 1.094, N11 1.447, H27 1.092
C18: C1 1.522, H13 1.092, H25 1.089, H26 1.089
C21: C2 1.498, H3 1.092, H7 1.091, H15 1.087
C22: O4 1.216, N11 1.356, H24 1.100
C23: C1 1.523, H6 1.092, H9 1.089, H17 1.090
C28: C2 1.333, H16 1.081, H19 1.083

Double bonds: C2=C28, O4=C22

SMILES: C=C(C)CN(C=O)CC(C)C

Atoms in the order of the SMILES: C28, C2, C21, C8, N11, C22, O4, C12, C1, C23, C18